Calculated reaction enthalpies from bond strengths (isolated molecules, 298.15 K, bond dissociation enthalpies in kJ/mol, ±3 kJ/mol):

O=CN(CCc1ccccc1)CC1CCC1 + Cl (hydrogen chloride) -> Clc1ccccc1 (chlorobenzene) + CCN(C=O)CC1CCC1: ΔH 35.9 kJ/mol
  broken: C-C in O=CN(CCc1ccccc1)CC1CCC1 437.5, Cl-H in Cl (hydrogen chloride) 431.1
  formed: C-Cl in Clc1ccccc1 (chlorobenzene) 405.4, C-H in CCN(C=O)CC1CCC1 427.3